## Bonds broken and formed (computed, isolated molecules, 298.15 K, bond dissociation enthalpies in kJ/mol, from a machine-learned potential, ±2 kJ/mol)

Nc1cc(C(=O)O)ccn1 + hydrogen peroxide (OO) → O=C(O)O + Nc1cc(O)ccn1; broken C-C in Nc1cc(C(=O)O)ccn1 439, O-O in hydrogen peroxide (OO) 210; formed C-O in O=C(O)O 465, C-O in Nc1cc(O)ccn1 472; ΔH 649 - 937 = -288 kJ/mol